Bonds broken and formed, calculated (gas phase, 298.15 K, bond dissociation enthalpies in kJ/mol, machine-learned potential, ±2 kJ/mol):

C=CCC(=O)N(C)CC(C)=O + Cl → C=CCC(=O)N(C)CCl + CC=O; broken C-C in C=CCC(=O)N(C)CC(C)=O 319.4, Cl-H in Cl 431.1; formed C-Cl in C=CCC(=O)N(C)CCl 328.1, C-H in CC=O 372.9; ΔH 750.5 - 701.0 = 49.5 kJ/mol